Conformers (computed, gas phase, atoms numbered as in the SMILES, hydrogens last, ±0.1 kcal/mol)

Cc1ccc(C[C@@H](N)CC=O)cc1

| conformer | shape | relative energy (kcal/mol) |
| --- | --- | --- |
| 1 | C4-C5-C6-C7 106°; C5-C6-C7-N8 -179°; C6-C7-N8-H22 -60°; C6-C7-C9-C10 -64°; C7-C9-C10-O11 -3° | 0.00 |
| 2 | C4-C5-C6-C7 84°; C5-C6-C7-N8 -64°; C6-C7-N8-H22 68°; C6-C7-C9-C10 172°; C7-C9-C10-O11 -2° | 0.10 |
| 3 | C4-C5-C6-C7 77°; C5-C6-C7-N8 66°; C6-C7-N8-H22 -172°; C6-C7-C9-C10 72°; C7-C9-C10-O11 4° | 0.17 |
| 4 | C4-C5-C6-C7 78°; C5-C6-C7-N8 60°; C6-C7-N8-H22 57°; C6-C7-C9-C10 -67°; C7-C9-C10-O11 -2° | 0.18 |
| 5 | C4-C5-C6-C7 104°; C5-C6-C7-N8 174°; C6-C7-N8-H22 63°; C6-C7-C9-C10 178°; C7-C9-C10-O11 139° | 0.89 |

CC(C)C[C@@H](O)c1ccc([N+](=O)[O-])cc1

| conformer | shape | relative energy (kcal/mol) |
| --- | --- | --- |
| 1 | C1-C2-C4-C5 62°; C2-C4-C5-O6 59°; C4-C5-O6-H26 -177°; C4-C5-C7-C8 94°; C9-C10-N11-O12 1° | 0.00 |
| 2 | C1-C2-C4-C5 -63°; C2-C4-C5-O6 -179°; C4-C5-O6-H26 -179°; C4-C5-C7-C8 108°; C9-C10-N11-O12 1° | 0.27 |
| 3 | C1-C2-C4-C5 -174°; C2-C4-C5-O6 58°; C4-C5-O6-H26 40°; C4-C5-C7-C8 68°; C9-C10-N11-O12 0° | 1.47 |
| 4 | C1-C2-C4-C5 90°; C2-C4-C5-O6 176°; C4-C5-O6-H26 179°; C4-C5-C7-C8 105°; C9-C10-N11-O12 -2° | 1.61 |
| 5 | C1-C2-C4-C5 -167°; C2-C4-C5-O6 -70°; C4-C5-O6-H26 -172°; C4-C5-C7-C8 81°; C9-C10-N11-O12 -179° | 1.65 |

C[Si](C)(C)n1cnnc1N(Cc1nnon1)S(=O)(=O)c1nnsn1

| conformer | shape | relative energy (kcal/mol) |
| --- | --- | --- |
| 1 | C1-Si2-N5-C6 66°; N8-C9-N10-C11 50°; C9-N10-C11-C12 57°; N10-C11-C12-N13 50°; C9-N10-S17-O18 177° | 0.00 |
| 2 | C1-Si2-N5-C6 71°; N8-C9-N10-C11 44°; C9-N10-C11-C12 67°; N10-C11-C12-N13 -176°; C9-N10-S17-O18 175° | 0.22 |
| 3 | C1-Si2-N5-C6 45°; N8-C9-N10-C11 61°; C9-N10-C11-C12 75°; N10-C11-C12-N13 71°; C9-N10-S17-O18 179° | 0.34 |
| 4 | C1-Si2-N5-C6 -36°; N8-C9-N10-C11 56°; C9-N10-C11-C12 81°; N10-C11-C12-N13 93°; C9-N10-S17-O18 176° | 0.36 |

CC#C[C@@H](NC(F)F)C(=O)O

| conformer | shape | relative energy (kcal/mol) |
| --- | --- | --- |
| 1 | C3-C4-N5-C6 -154°; C4-N5-C6-F7 -47°; C3-C4-C9-O10 -97°; C4-C9-O11-H18 -177° | 0.00 |
| 2 | C3-C4-N5-C6 -73°; C4-N5-C6-F7 -64°; C3-C4-C9-O10 -139°; C4-C9-O11-H18 177° | 0.52 |
| 3 | C3-C4-N5-C6 -69°; C4-N5-C6-F7 60°; C3-C4-C9-O10 -98°; C4-C9-O11-H18 -176° | 1.27 |
| 4 | C3-C4-N5-C6 44°; C4-N5-C6-F7 60°; C3-C4-C9-O10 -154°; C4-C9-O11-H18 176° | 1.64 |
| 5 | C3-C4-N5-C6 -157°; C4-N5-C6-F7 -175°; C3-C4-C9-O10 85°; C4-C9-O11-H18 -4°; hydrogen bond O11-H···N5 2.03 Å | 1.84 |

18
CC#C[C@@H](NC(F)F)C(=O)O conformer 1, 0.00 kcal/mol
C 1.25 -0.16 3.38
C 0.70 -0.19 2.03
C 0.24 -0.23 0.92
C -0.27 -0.25 -0.46
N -1.19 0.85 -0.70
C -2.13 0.61 -1.71
F -1.59 0.08 -2.85
F -3.03 -0.31 -1.29
C 0.92 -0.19 -1.40
O 1.32 0.83 -1.91
O 1.49 -1.39 -1.57
H 0.82 -0.95 3.99
H 1.02 0.80 3.86
H 2.33 -0.29 3.36
H -0.80 -1.19 -0.63
H -0.68 1.71 -0.87
H -2.65 1.53 -1.99
H 2.25 -1.26 -2.15

18
CC#C[C@@H](NC(F)F)C(=O)O conformer 2, 0.52 kcal/mol
C 0.86 0.84 3.07
C 0.59 0.53 1.67
C 0.38 0.30 0.51
C 0.11 -0.01 -0.90
N -1.11 -0.80 -1.04
C -0.99 -2.13 -0.62
F -0.09 -2.85 -1.37
F -2.17 -2.75 -0.77
C -0.04 1.23 -1.76
O -0.86 1.35 -2.63
O 0.91 2.14 -1.50
H 1.93 0.88 3.26
H 0.42 1.80 3.34
H 0.43 0.07 3.72
H 0.99 -0.53 -1.30
H -1.46 -0.73 -1.99
H -0.66 -2.19 0.42
H 0.77 2.86 -2.12

18
CC#C[C@@H](NC(F)F)C(=O)O conformer 3, 1.27 kcal/mol
C 1.24 2.89 0.84
C 0.55 1.68 0.42
C -0.00 0.67 0.06
C -0.70 -0.56 -0.35
N 0.10 -1.78 -0.35
C 1.11 -1.91 -1.30
F 2.08 -0.95 -1.24
F 0.58 -1.79 -2.54
C -1.84 -0.79 0.64
O -1.78 -1.52 1.59
O -2.90 -0.03 0.34
H 1.74 3.36 -0.01
H 1.99 2.66 1.59
H 0.54 3.61 1.26
H -1.13 -0.43 -1.34
H 0.38 -2.05 0.58
H 1.60 -2.87 -1.21
H -3.56 -0.18 1.03

18
CC#C[C@@H](NC(F)F)C(=O)O conformer 4, 1.64 kcal/mol
C 0.64 -3.07 0.80
C 0.11 -1.72 0.60
C -0.34 -0.62 0.43
C -0.88 0.72 0.23
N 0.03 1.77 0.70
C 1.38 1.60 0.35
F 1.59 1.55 -1.01
F 2.07 2.67 0.79
C -1.35 1.00 -1.20
O -1.39 2.10 -1.67
O -1.79 -0.10 -1.83
H 0.37 -3.71 -0.04
H 0.25 -3.51 1.71
H 1.73 -3.04 0.87
H -1.79 0.81 0.83
H -0.30 2.67 0.36
H 1.79 0.69 0.77
H -2.12 0.19 -2.69

COC(=O)N[C@@H](C(=O)O)c1ccccc1

| conformer | shape | relative energy (kcal/mol) |
| --- | --- | --- |
| 1 | C1-O2-C3-O4 0°; O2-C3-N5-C6 175°; C3-N5-C6-C7 163°; N5-C6-C7-O8 20°; C6-C7-O9-H21 -177° | 0.00 |
| 2 | C1-O2-C3-O4 0°; O2-C3-N5-C6 -166°; C3-N5-C6-C7 61°; N5-C6-C7-O8 25°; C6-C7-O9-H21 -178° | 0.34 |
| 3 | C1-O2-C3-O4 -2°; O2-C3-N5-C6 -10°; C3-N5-C6-C7 174°; N5-C6-C7-O8 19°; C6-C7-O9-H21 -176° | 1.10 |
| 4 | C1-O2-C3-O4 -3°; O2-C3-N5-C6 168°; C3-N5-C6-C7 81°; N5-C6-C7-O8 120°; C6-C7-O9-H21 2°; hydrogen bond O9-H···O4 1.76 Å | 1.41 |

C#Cc1cccc(C(=O)OCC(=O)O)c1

| conformer | shape | relative energy (kcal/mol) |
| --- | --- | --- |
| 1 | C6-C7-C8-O9 -2°; C7-C8-O10-C11 178°; C8-O10-C11-C12 -74°; O10-C11-C12-O13 -6°; C11-C12-O14-H22 179° | 0.00 |
| 2 | C6-C7-C8-O9 -177°; C7-C8-O10-C11 -176°; C8-O10-C11-C12 74°; O10-C11-C12-O13 5°; C11-C12-O14-H22 -180° | 0.11 |
| 3 | C6-C7-C8-O9 3°; C7-C8-O10-C11 -179°; C8-O10-C11-C12 70°; O10-C11-C12-O13 -167°; C11-C12-O14-H22 180° | 0.70 |
| 4 | C6-C7-C8-O9 -176°; C7-C8-O10-C11 -179°; C8-O10-C11-C12 70°; O10-C11-C12-O13 -167°; C11-C12-O14-H22 180° | 0.83 |